Effects of one substituent (computed, gas phase, 298.15 K, machine-learned potential, ±0.03 eV)

Bond dissociation enthalpy:

substituent     molecule                                 product                                     bond dissociation enthalpy (eV)
bromo           O=C(OC[N+](=O)[O-])c1cccc(Br)c1          O=[C]OC[N+](=O)[O-] + Brc1c[c]ccc1          4.786
formyl          O=Cc1cccc(C(=O)OC[N+](=O)[O-])c1         O=Cc1c[c]ccc1 + O=[C]OC[N+](=O)[O-]         4.792
methylsulfonyl  CS(=O)(=O)c1cccc(C(=O)OC[N+](=O)[O-])c1  CS(=O)(=O)c1c[c]ccc1 + O=[C]OC[N+](=O)[O-]  4.796
carboxy         O=C(O)c1cccc(C(=O)OC[N+](=O)[O-])c1      O=C(O)c1c[c]ccc1 + O=[C]OC[N+](=O)[O-]      4.804
vinyl           C=Cc1cccc(C(=O)OC[N+](=O)[O-])c1         C=Cc1c[c]ccc1 + O=[C]OC[N+](=O)[O-]         4.820
methylthio      CSc1cccc(C(=O)OC[N+](=O)[O-])c1          CSc1c[c]ccc1 + O=[C]OC[N+](=O)[O-]          4.826
methyl          Cc1cccc(C(=O)OC[N+](=O)[O-])c1           Cc1c[c]ccc1 + O=[C]OC[N+](=O)[O-]           4.829
acetamido       CC(=O)Nc1cccc(C(=O)OC[N+](=O)[O-])c1     CC(=O)Nc1c[c]ccc1 + O=[C]OC[N+](=O)[O-]     4.833
isopropyl       CC(C)c1cccc(C(=O)OC[N+](=O)[O-])c1       CC(C)c1c[c]ccc1 + O=[C]OC[N+](=O)[O-]       4.834
methoxy         COc1cccc(C(=O)OC[N+](=O)[O-])c1          COc1c[c]ccc1 + O=[C]OC[N+](=O)[O-]          4.835
tert-butyl      CC(C)(C)c1cccc(C(=O)OC[N+](=O)[O-])c1    CC(C)(C)c1c[c]ccc1 + O=[C]OC[N+](=O)[O-]    4.838
dimethylamino   CN(C)c1cccc(C(=O)OC[N+](=O)[O-])c1       CN(C)c1c[c]ccc1 + O=[C]OC[N+](=O)[O-]       4.848

substituent      molecule                           product                                   bond dissociation enthalpy (eV)
H                C=CC(OC(C)=O)c1ccc(Cl)cc1          [CH]=C + CC(=O)O[CH]c1ccc(Cl)cc1          3.777
methyl           C=CC(OC(=O)CC)c1ccc(Cl)cc1         [CH]=C + CCC(=O)O[CH]c1ccc(Cl)cc1         3.777
bromo            C=CC(OC(=O)CBr)c1ccc(Cl)cc1        [CH]=C + O=C(CBr)O[CH]c1ccc(Cl)cc1        3.806
trifluoromethyl  C=CC(OC(=O)CC(F)(F)F)c1ccc(Cl)cc1  [CH]=C + O=C(CC(F)(F)F)O[CH]c1ccc(Cl)cc1  3.807
ethynyl          C#CCC(=O)OC(C=C)c1ccc(Cl)cc1       C#CCC(=O)O[CH]c1ccc(Cl)cc1 + [CH]=C       3.807
tert-butyl       C=CC(OC(=O)CC(C)(C)C)c1ccc(Cl)cc1  [CH]=C + CC(C)(C)CC(=O)O[CH]c1ccc(Cl)cc1  3.815
2-hydroxyethyl   C=CC(OC(=O)CCCO)c1ccc(Cl)cc1       [CH]=C + O=C(CCCO)O[CH]c1ccc(Cl)cc1       3.842
acetyl           C=CC(OC(=O)CC(C)=O)c1ccc(Cl)cc1    [CH]=C + CC(=O)CC(=O)O[CH]c1ccc(Cl)cc1    3.847

Proton affinity:

substituent    molecule          product                proton affinity (eV)
cyano          CCC(=N)OCC#N      CCC(=[NH2+])OCC#N      9.268
mercapto       CCC(=N)OCS        CCC(=[NH2+])OCS        9.640
H              CCC(=N)OC         CCC(=[NH2+])OC         9.736
chloromethyl   CCC(=N)OCCCl      CCC(=[NH2+])OCCCl      9.741
carboxymethyl  CCC(=N)OCCC(=O)O  CCC(=[NH2+])OCCC(=O)O  10.055
oxiranyl       CCC(=N)OCC1CO1    CCC(=[NH2+])OCC1CO1    10.073